Reaction enthalpies from bond strengths (calculated, gas phase, 298.15 K, bond dissociation enthalpies in kJ/mol, ±2 kJ/mol):

C=C(C)C1=CCCC1 + water, O -> methanol, CO + C=CC1=CCCC1; broken C-C in C=C(C)C1=CCCC1 388.1, O-H in water, O 496.4; formed C-O in methanol, CO 384.1, C-H in C=CC1=CCCC1 425.6; ΔH 884.5 - 809.7 = 74.8 kJ/mol

C=CCC1=CCCC1 + hydrogen peroxide, OO -> OC1=CCCC1 + allyl alcohol, C=CCO; broken C-C in C=CCC1=CCCC1 378.6, O-O in hydrogen peroxide, OO 209.5; formed C-O in OC1=CCCC1 475.4, C-O in allyl alcohol, C=CCO 331.2; ΔH 588.1 - 806.6 = -218.5 kJ/mol